Tautomers, calculated (isolated molecules, 298.15 K, from a machine-learned potential, ±1.7 kJ/mol)

| tautomer A | tautomer B | ΔH (A to B) (kJ/mol) | ΔG (A to B) (kJ/mol) |
| --- | --- | --- | --- |
| CNS(=O)(=O)CC(C)=O | C=C(O)CS(=O)(=O)NC | 41.6 | 44.7 |
| CNS(=O)(=O)CC(C)=O | CNS(=O)(=O)C=C(C)O | 17.5 | 19.9 |